# Calculated enthalpies of isomers (isolated molecules, 298.15 K)

## C9H13NO3 (±0.01 eV)

| isomer | ΔH relative to the lowest isomer listed (eV) |
| --- | --- |
| C=CCCC(=O)/C=C(\O)NC(C)=O | 0.068 |
| C=CCCC(=O)/C=C(/O)NC(C)=O | 0.000 |

## C9H13FS (±0.009 eV)

| isomer | ΔH relative to the lowest isomer listed (eV) |
| --- | --- |
| C=C[C@H](S/C=C/CF)C(=C)C | 0.003 |
| C=C[C@H](S/C=C\CF)C(=C)C | 0.000 |

## C7H13NS (±0.008 eV)

| isomer | ΔH relative to the lowest isomer listed (eV) |
| --- | --- |
| CC(C)(C)/C=C\C=N/S | 0.249 |
| CC(C)(C)/C=C/C=N/S | 0.000 |
| CC(C)(C)/C=C/C=N\S | 0.031 |
| CC(C)(C)/C=C\C=N\S | 0.208 |

## C12H18O4S (±0.03 eV)

| isomer | ΔH relative to the lowest isomer listed (eV) |
| --- | --- |
| COC(=O)[C@]12CS[C@@]1(C(C)=O)CC[C@]2(C)CO | 0.152 |
| COC(Cc1ccccc1)(CS(C)(=O)=O)OC | 0.804 |
| COc1ccc(CC(OC)(OC)[S@](C)=O)cc1 | 1.947 |
| O=C(O)CO[C@H]1CC[C@]23CCO[C@H]2CSC[C@@H]13 | 0.000 |

## C17H18O (±0.012 eV)

| isomer | ΔH relative to the lowest isomer listed (eV) |
| --- | --- |
| Cc1ccc([C@H](O)/C=C/Cc2ccccc2)cc1 | 0.000 |
| Cc1ccc([C@H](O)/C=C\Cc2ccccc2)cc1 | 0.075 |

## C15H17N5O2S (±0.04 eV)

| isomer | ΔH relative to the lowest isomer listed (eV) |
| --- | --- |
| C[C@]1(C(=O)Nc2ccnnn2)CCCN1CC(=O)c1ccsc1 | 0.269 |
| CC(C)(C)c1cc(NS(=O)(=O)c2nncc3cnccc23)c[nH]1 | 0.103 |
| C#CCN(C)c1ccc(N(C)C(=O)c2c[nH]c(NC(C)=O)n2)s1 | 0.249 |
| COC(=O)CN(C)c1nsc(C#Cc2ncncc2C(C)C)n1 | 0.224 |
| C[C@H](CN(C)C)c1nnc(OC(=O)c2ccc3n[nH]cc3c2)s1 | 0.000 |